**Reaction energies (computed, isolated molecules, 298.15 K, machine-learned potential, ±0.03 eV)**

reaction: type | ΔH (eV) | ΔG (eV) | log10 K
CSc1ccc2cccc(CO)c2c1 + chlorine, ClCl ⇌ CSc1cc(Cl)c2cccc(CO)c2c1 + hydrogen chloride, Cl: chlorination of the aromatic ring | -1.256 | -1.232 | 20.8
CSc1ccc2cccc(CO)c2c1 + nitric acid, O[N+](=O)[O-] ⇌ CSc1ccc2c([N+](=O)[O-])ccc(CO)c2c1 + water, O: nitration of the aromatic ring with nitric acid | -1.155 | -1.092 | 18.5
CSc1ccc2cccc(CO)c2c1 + nitric acid, O[N+](=O)[O-] ⇌ CSc1ccc2cccc(CO)c2c1[N+](=O)[O-] + water, O: nitration of the aromatic ring with nitric acid | -0.871 | -0.786 | 13.3
CSc1ccc2cccc(CO)c2c1 + methane, C ⇌ methanol, CO + CSc1ccc2cccc(C)c2c1: exchange of groups with methane | 0.271 | 0.163 | -2.8
O=C1CC(C2CC2)CN1S + hydrogen, [H][H] ⇌ CCCC1CC(=O)N(S)C1: opening of the three-membered ring with hydrogen | -1.541 | -1.196 | 20.2
O=C1CC(C2CC2)CN1S + chlorine, ClCl ⇌ O=C1CC(Cl)(C2CC2)CN1S + hydrogen chloride, Cl: chlorination of a saturated carbon | -1.318 | -1.270 | 21.5
O=C1CC(C2CC2)CN1S + chlorine, ClCl ⇌ O=C1C(Cl)C(C2CC2)CN1S + hydrogen chloride, Cl: chlorination of a saturated carbon | -1.118 | -1.114 | 18.8
O=C1CC(C2CC2)CN1S + hydrogen, [H][H] ⇌ CC(C)C1CC(=O)N(S)C1: opening of the three-membered ring with hydrogen | -1.585 | -1.251 | 21.2
CS(=O)C1=CC1CC(=O)O + chlorine, ClCl ⇌ CS(=O)C1=CC1(Cl)CC(=O)O + hydrogen chloride, Cl: chlorination of a saturated carbon | -1.371 | -1.382 | 23.4
CS(=O)C1=CC1CC(=O)O + hydrogen, [H][H] ⇌ CS(=O)C1CC1CC(=O)O: hydrogenation of the C=C bond | -2.447 | -2.081 | 35.2
CS(=O)C1=CC1CC(=O)O + water, O ⇌ CS(=O)C1(O)CC1CC(=O)O: addition of water to the C=C bond | -1.707 | -1.220 | 20.6
CS(=O)C1=CC1CC(=O)O + chlorine, ClCl ⇌ CS(=O)C1=CC1C(Cl)C(=O)O + hydrogen chloride, Cl: chlorination of a saturated carbon | -1.160 | -1.128 | 19.1
CC(C)C1CC(=O)N(CO)C1 + chlorine, ClCl ⇌ CC(C)C1CN(CO)C(=O)C1Cl + hydrogen chloride, Cl: chlorination of a saturated carbon | -1.171 | -1.145 | 19.4
CC(C)C1CC(=O)N(CO)C1 ⇌ CC(C)C1CC(=O)N(C=O)C1 + hydrogen, [H][H]: loss of hydrogen from the alcohol | 0.377 | 0.010 | -0.2
CC(C)C1CC(=O)N(CO)C1 + methane, C ⇌ ethane, CC + CCC1CC(=O)N(CO)C1: exchange of groups with methane | 0.196 | 0.143 | -2.4
CC(C)C1CC(=O)N(CO)C1 + chlorine, ClCl ⇌ CC(C)C1CC(=O)N(C(O)Cl)C1 + hydrogen chloride, Cl: chlorination of a saturated carbon | -1.471 | -1.413 | 23.9
O=C(O)C1C(=O)NC(=O)C1c1ccco1 + methane, C ⇌ CC1C(=O)NC(=O)C1c1ccco1 + formic acid, O=CO: exchange of groups with methane | 0.270 | 0.156 | -2.6
O=C(O)C1C(=O)NC(=O)C1c1ccco1 + nitric acid, O[N+](=O)[O-] ⇌ O=C(O)C1C(=O)NC(=O)C1c1cc([N+](=O)[O-])co1 + water, O: nitration of the aromatic ring with nitric acid | -1.115 | -1.043 | 17.6
O=C(O)C1C(=O)NC(=O)C1c1ccco1 ⇌ O=C1CC(c2ccco2)C(=O)N1 + carbon dioxide, O=C=O: loss of carbon dioxide | -0.343 | -0.841 | 14.2
O=C(O)C1C(=O)NC(=O)C1c1ccco1 + chlorine, ClCl ⇌ O=C(O)C1C(=O)NC(=O)C1(Cl)c1ccco1 + hydrogen chloride, Cl: chlorination of a saturated carbon | -0.976 | -0.959 | 16.2
CC(C)(C)CC#CCBr + methane, C ⇌ bromomethane, CBr + CC#CCC(C)(C)C: exchange of groups with methane | 0.052 | -0.035 | 0.6
CC(C)(C)CC#CCBr + chlorine, ClCl ⇌ CC(C)(C)CC#CC(Cl)Br + hydrogen chloride, Cl: chlorination of a saturated carbon | -1.022 | -0.987 | 16.7
CC(C)(C)CC#CCBr + hydrogen, [H][H] ⇌ CC(C)(C)CC=CCBr: hydrogenation of the C#C bond to C=C | -1.752 | -1.347 | 22.8
CC(C)(C)CC#CCBr + chlorine, ClCl ⇌ CC(C)(C)C(Cl)C#CCBr + hydrogen chloride, Cl: chlorination of a saturated carbon | -1.158 | -1.127 | 19.1
Fc1cc(C2CC2)on1 + chlorine, ClCl ⇌ Fc1cc(C2(Cl)CC2)on1 + hydrogen chloride, Cl: chlorination of a saturated carbon | -1.099 | -1.066 | 18.0
Fc1cc(C2CC2)on1 + chlorine, ClCl ⇌ Fc1cc(C2CC2Cl)on1 + hydrogen chloride, Cl: chlorination of a saturated carbon | -1.210 | -1.185 | 20.0
Fc1cc(C2CC2)on1 + chlorine, ClCl ⇌ Fc1noc(C2CC2)c1Cl + hydrogen chloride, Cl: chlorination of the aromatic ring | -1.018 | -0.989 | 16.7
Fc1cc(C2CC2)on1 + hydrogen, [H][H] ⇌ CCCc1cc(F)no1: opening of the three-membered ring with hydrogen | -1.587 | -1.249 | 21.1